# Reaction enthalpies from bond strengths (computed, isolated molecules, 298.15 K, bond dissociation enthalpies in kcal/mol, ±0.5 kcal/mol)

CCC(N)CNC(C)=O + water, O -> CC(=O)NO + CCC(C)N: ΔH 44.6 kcal/mol
  broken: N-C in CCC(N)CNC(C)=O 98.3, O-H in water, O 118.6
  formed: N-O in CC(=O)NO 70.3, C-H in CCC(C)N 102.0

CCC(N)C[N+](=O)[O-] + chloromethane, CCl -> methane, C + NC(CCCl)C[N+](=O)[O-]: ΔH -4.5 kcal/mol
  broken: H-C in CCC(N)C[N+](=O)[O-] 101.5, C-Cl in chloromethane, CCl 83.6
  formed: H-C in methane, C 104.7, C-Cl in NC(CCCl)C[N+](=O)[O-] 84.9